# Heart cut from gold, Au36, heated, 1.5 ps at each temperature, calculated

temperature (K)  bonds left from before heating  pieces  outcome
300              100%                            1       bends but holds
700              98%                             1       bends but holds
1100             93%                             1       bends but holds
1600             86%                             1       bends but holds
2200             58%                             1       loses its order

# Octopus cut from gold, Au64

Root-mean-square spreads of the atoms along three axes (Å): as cut 5.4 × 4.8 × 2.4, relaxed 4.3 × 2.8 × 2.0

Energy released: 58.5 eV, error not measured

# Six-legged bug cut from lithium fluoride, Li19F19

Root-mean-square spreads of the atoms along three axes (Å): as cut 3.8 × 3.2 × 1.3, relaxed 2.6 × 2.1 × 1.1

Energy released: 40.3 eV, ±2%